**Isomers of C56 with a closed shell (machine-learned potential, ±4 kcal/mol), computed**

- C56 no. 513: pairs of pentagons that share an edge 7, roundness (shortest over longest axis) 0.78, energy above the lowest C56 cage with a closed shell 68.3 kcal/mol
- C56 no. 741: pairs of pentagons that share an edge 7, roundness (shortest over longest axis) 0.79, energy above the lowest C56 cage with a closed shell 68.9 kcal/mol
- C56 no. 474: pairs of pentagons that share an edge 7, roundness (shortest over longest axis) 0.72, energy above the lowest C56 cage with a closed shell 77.2 kcal/mol
- C56 no. 808: pairs of pentagons that share an edge 7, roundness (shortest over longest axis) 0.77, energy above the lowest C56 cage with a closed shell 79.5 kcal/mol
- C56 no. 718: pairs of pentagons that share an edge 8, roundness (shortest over longest axis) 0.78, energy above the lowest C56 cage with a closed shell 103.4 kcal/mol
- C56 no. 473: pairs of pentagons that share an edge 8, roundness (shortest over longest axis) 0.70, energy above the lowest C56 cage with a closed shell 108.2 kcal/mol
- C56 no. 642: pairs of pentagons that share an edge 8, roundness (shortest over longest axis) 0.67, energy above the lowest C56 cage with a closed shell 113.9 kcal/mol
- C56 no. 674: pairs of pentagons that share an edge 8, roundness (shortest over longest axis) 0.66, energy above the lowest C56 cage with a closed shell 117.9 kcal/mol
- C56 no. 763: pairs of pentagons that share an edge 8, roundness (shortest over longest axis) 0.65, energy above the lowest C56 cage with a closed shell 122.6 kcal/mol
- C56 no. 353: pairs of pentagons that share an edge 9, roundness (shortest over longest axis) 0.69, energy above the lowest C56 cage with a closed shell 124.8 kcal/mol
- C56 no. 580: pairs of pentagons that share an edge 10, roundness (shortest over longest axis) 0.75, energy above the lowest C56 cage with a closed shell 137.4 kcal/mol
- C56 no. 62: pairs of pentagons that share an edge 10, roundness (shortest over longest axis) 0.63, energy above the lowest C56 cage with a closed shell 138.2 kcal/mol
- C56 no. 89: pairs of pentagons that share an edge 10, roundness (shortest over longest axis) 0.67, energy above the lowest C56 cage with a closed shell 139.4 kcal/mol
- C56 no. 204: pairs of pentagons that share an edge 10, roundness (shortest over longest axis) 0.60, energy above the lowest C56 cage with a closed shell 154.4 kcal/mol
- C56 no. 379: pairs of pentagons that share an edge 11, roundness (shortest over longest axis) 0.70, energy above the lowest C56 cage with a closed shell 155.3 kcal/mol
- C56 no. 64: pairs of pentagons that share an edge 11, roundness (shortest over longest axis) 0.63, energy above the lowest C56 cage with a closed shell 156.5 kcal/mol
- C56 no. 119: pairs of pentagons that share an edge 10, roundness (shortest over longest axis) 0.60, energy above the lowest C56 cage with a closed shell 161.2 kcal/mol
- C56 no. 347: pairs of pentagons that share an edge 10, roundness (shortest over longest axis) 0.63, energy above the lowest C56 cage with a closed shell 161.7 kcal/mol
- C56 no. 61: pairs of pentagons that share an edge 13, roundness (shortest over longest axis) 0.61, energy above the lowest C56 cage with a closed shell 195.2 kcal/mol
- C56 no. 336: pairs of pentagons that share an edge 12, roundness (shortest over longest axis) 0.55, energy above the lowest C56 cage with a closed shell 215.9 kcal/mol